Conformers, calculated (gas phase, atoms numbered as in the SMILES, hydrogens last, from a machine-learned potential, ±0.4 kJ/mol)

C#C[C@@H](O)c1ccc(SC)cc1[P@](C)[C@@H](C#C)C(C)(C)C

conformer: shape | ΔE (kJ/mol)
1: C2-C3-O4-H24 64°; C2-C3-C5-C6 -29°; C7-C8-S9-C10 0°; C11-C12-P13-C14 14°; C12-P13-C15-C16 67° | 0.0
2: C2-C3-O4-H24 61°; C2-C3-C5-C6 108°; C7-C8-S9-C10 -175°; C11-C12-P13-C14 34°; C12-P13-C15-C16 67° | 0.8
3: C2-C3-O4-H24 49°; C2-C3-C5-C6 105°; C7-C8-S9-C10 0°; C11-C12-P13-C14 59°; C12-P13-C15-C16 156° | 5.2
4: C2-C3-O4-H24 -47°; C2-C3-C5-C6 -103°; C7-C8-S9-C10 -178°; C11-C12-P13-C14 58°; C12-P13-C15-C16 148° | 9.3

C#C[C@@H](OC#N)[C@@H](c1ncns1)[C@@H](O)c1cccc2ncnnc12

1: C2-C3-O4-C5 -78°; C2-C3-C7-C8 63°; C3-C7-C8-N9 37°; C3-C7-C13-O14 172°; C7-C13-O14-H30 84°; hydrogen bond O14-H···N23 1.92 Å | 0.0
2: C2-C3-O4-C5 60°; C2-C3-C7-C8 63°; C3-C7-C8-N9 38°; C3-C7-C13-O14 171°; C7-C13-O14-H30 83°; hydrogen bond O14-H···N23 1.92 Å | 1.2
3: C2-C3-O4-C5 -57°; C2-C3-C7-C8 -44°; C3-C7-C8-N9 105°; C3-C7-C13-O14 -61°; C7-C13-O14-H30 -59°; hydrogen bond O14-H···N9 2.02 Å | 3.9
4: C2-C3-O4-C5 -177°; C2-C3-C7-C8 -63°; C3-C7-C8-N9 80°; C3-C7-C13-O14 51°; C7-C13-O14-H30 72°; hydrogen bond O14-H···N23 2.02 Å | 4.4
5: C2-C3-O4-C5 65°; C2-C3-C7-C8 62°; C3-C7-C8-N9 55°; C3-C7-C13-O14 73°; C7-C13-O14-H30 66°; hydrogen bond O14-H···N23 2.12 Å | 8.5

C#C[C@@H](OC#N)[C@H](c1ncns1)[C@@H](O)c1cccc2ncnnc12

1: C2-C3-O4-C5 -69°; C2-C3-C7-C8 -180°; C3-C7-C8-N9 -42°; C3-C7-C13-O14 54°; C7-C13-O14-H30 78°; hydrogen bond O14-H···N23 1.97 Å | 0.0
2: C2-C3-O4-C5 -69°; C2-C3-C7-C8 -66°; C3-C7-C8-N9 157°; C3-C7-C13-O14 -62°; C7-C13-O14-H30 91°; hydrogen bond O14-H···N23 1.89 Å | 3.0
3: C2-C3-O4-C5 40°; C2-C3-C7-C8 -77°; C3-C7-C8-N9 -86°; C3-C7-C13-O14 59°; C7-C13-O14-H30 46°; hydrogen bond O14-H···N9 2.03 Å | 3.3
4: C2-C3-O4-C5 62°; C2-C3-C7-C8 -168°; C3-C7-C8-N9 -60°; C3-C7-C13-O14 -179°; C7-C13-O14-H30 70°; hydrogen bond O14-H···N23 2.09 Å | 6.2
5: C2-C3-O4-C5 -80°; C2-C3-C7-C8 -51°; C3-C7-C8-N9 119°; C3-C7-C13-O14 -176°; C7-C13-O14-H30 65°; hydrogen bond O14-H···N23 2.12 Å | 7.1

C#C[C@@H](OC#N)[C@H](c1ncns1)[C@H](O)c1cccc2ncnnc12

1: C2-C3-O4-C5 61°; C2-C3-C7-C8 -166°; C3-C7-C8-N9 -74°; C3-C7-C13-O14 54°; C7-C13-O14-H30 53°; hydrogen bond O14-H···N9 1.98 Å | 0.0
2: C2-C3-O4-C5 -58°; C2-C3-C7-C8 -57°; C3-C7-C8-N9 137°; C3-C7-C13-O14 -57°; C7-C13-O14-H30 -72°; hydrogen bond O14-H···N23 2.03 Å | 0.7
3: C2-C3-O4-C5 64°; C2-C3-C7-C8 -171°; C3-C7-C8-N9 174°; C3-C7-C13-O14 -158°; C7-C13-O14-H30 -44°; hydrogen bond O14-H···N9 2.05 Å | 15.5
4: C2-C3-O4-C5 -69°; C2-C3-C7-C8 -175°; C3-C7-C8-N9 170°; C3-C7-C13-O14 -156°; C7-C13-O14-H30 -44°; hydrogen bond O14-H···N9 2.09 Å | 17.1
5: C2-C3-O4-C5 62°; C2-C3-C7-C8 173°; C3-C7-C8-N9 104°; C3-C7-C13-O14 45°; C7-C13-O14-H30 175°; hydrogen bond O14-H···N23 1.94 Å | 18.0

C#C[C@@H](OC(=O)[C@@H]1CC[C@@H]1C(C)(C)C)c1nnon1

1: C2-C3-O4-C5 -92°; C3-O4-C5-O6 2°; O4-C5-C7-C8 -166°; C9-C10-C11-C12 -55°; C2-C3-C15-N16 -57° | 0.0
2: C2-C3-O4-C5 -102°; C3-O4-C5-O6 2°; O4-C5-C7-C8 -166°; C9-C10-C11-C12 -177°; C2-C3-C15-N16 -56° | 0.1
3: C2-C3-O4-C5 -162°; C3-O4-C5-O6 -2°; O4-C5-C7-C8 24°; C9-C10-C11-C12 -178°; C2-C3-C15-N16 79° | 3.4
4: C2-C3-O4-C5 -153°; C3-O4-C5-O6 -1°; O4-C5-C7-C8 -154°; C9-C10-C11-C12 -173°; C2-C3-C15-N16 101° | 4.2
5: C2-C3-O4-C5 -86°; C3-O4-C5-O6 3°; O4-C5-C7-C8 20°; C9-C10-C11-C12 -177°; C2-C3-C15-N16 -58° | 4.8

C#C[C@@H](OC(=O)[C@H]1CC[C@@H]1C(C)(C)C)c1nnon1

1: C2-C3-O4-C5 -164°; C3-O4-C5-O6 3°; O4-C5-C7-C8 -34°; C9-C10-C11-C12 65°; C2-C3-C15-N16 81° | 0.0
2: C2-C3-O4-C5 -162°; C3-O4-C5-O6 0°; O4-C5-C7-C8 143°; C9-C10-C11-C12 -56°; C2-C3-C15-N16 77° | 0.1
3: C2-C3-O4-C5 -165°; C3-O4-C5-O6 3°; O4-C5-C7-C8 108°; C9-C10-C11-C12 -172°; C2-C3-C15-N16 75° | 0.5
4: C2-C3-O4-C5 -166°; C3-O4-C5-O6 3°; O4-C5-C7-C8 91°; C9-C10-C11-C12 -51°; C2-C3-C15-N16 74° | 0.8